Proton affinities of CNC(=O)CC(=O)OC (computed, isolated molecules, 298.15 K, ±0.02 eV):

{"ion_formed": "CNC(=[OH+])CC(=O)OC", "atom": "O", "proton_affinity_ev": 9.503}